**Bond dissociation enthalpies, calculated (isolated molecules, 298.15 K, ±0.5 kcal/mol)**

CN(C)CNS(=O)(=O)CC(=O)O:

bond: radicals formed; bond dissociation enthalpy (kcal/mol)
- C-S: CN(C)CN[S](=O)=O + [CH2]C(=O)O; 67.8
- C-N: C[N]C + [CH2]NS(=O)(=O)CC(=O)O; 77.8
- N-S: CN(C)C[NH] + O=C(O)C[S](=O)=O; 78.2
- C-N: methyl radical, [CH3] + C[N]CNS(=O)(=O)CC(=O)O; 79.0
- C-N: [CH2]N(C)C + [NH]S(=O)(=O)CC(=O)O; 86.7
- C-H: CN(C)[CH]NS(=O)(=O)CC(=O)O + hydrogen atom, [H]; 91.3
- C-H: [CH2]N(C)CNS(=O)(=O)CC(=O)O + hydrogen atom, [H]; 91.8
- C-C: [CH2]S(=O)(=O)NCN(C)C + O=[C]O; 92.5
- C-H: CN(C)CNS(=O)(=O)[CH]C(=O)O + hydrogen atom, [H]; 96.6
- N-H: CN(C)C[N]S(=O)(=O)CC(=O)O + hydrogen atom, [H]; 103.7
- C-O: CN(C)CNS(=O)(=O)C[C]=O + hydroxyl radical, [OH]; 110.0
- O-H: CN(C)CNS(=O)(=O)CC([O])=O + hydrogen atom, [H]; 111.5

C=CN1CCN(C(=O)OC)CC1:

- C-O: C=CN1CCN(C([O])=O)CC1 + methyl radical, [CH3]; 85.6
- C-H: C=CN1[CH]CN(C(=O)OC)CC1 + hydrogen atom, [H]; 92.3
- C-H: C=CN1C[CH]N(C(=O)OC)CC1 + hydrogen atom, [H]; 94.9
- C-N: vinyl radical, [CH]=C + COC(=O)N1CC[N]CC1; 96.8
- C-N: C=CN1CC[N]CC1 + CO[C]=O; 97.5
- C-O: C=CN1CCN([C]=O)CC1 + methoxy radical, C[O]; 98.1
- C-H: [CH2]OC(=O)N1CCN(C=C)CC1 + hydrogen atom, [H]; 99.3
- C-H: C=[C]N1CCN(C(=O)OC)CC1 + hydrogen atom, [H]; 107.5
- C-H: [CH]=CN1CCN(C(=O)OC)CC1 + hydrogen atom, [H]; 112.5

O=C(O)CC(=O)NCC1CC1:

- C-C: [CH2]C(=O)O + O=[C]NCC1CC1; 84.4
- C-C: O=[C]O + [CH2]C(=O)NCC1CC1; 90.1
- C-H: O=C(O)CC(=O)N[CH]C1CC1 + hydrogen atom, [H]; 92.6
- C-H: O=C(O)[CH]C(=O)NCC1CC1 + hydrogen atom, [H]; 92.8
- C-C: [CH2]NC(=O)CC(=O)O + [CH]1CC1; 93.7
- C-N: [NH]C(=O)CC(=O)O + [CH2]C1CC1; 96.4
- C-N: O=[C]CC(=O)O + [NH]CC1CC1; 100.5
- C-H: O=C(O)CC(=O)NC[C]1CC1 + hydrogen atom, [H]; 106.9
- C-H: O=C(O)CC(=O)NCC1[CH]C1 + hydrogen atom, [H]; 109.2
- N-H: O=C(O)CC(=O)[N]CC1CC1 + hydrogen atom, [H]; 110.2
- C-O: O=[C]CC(=O)NCC1CC1 + hydroxyl radical, [OH]; 110.3
- O-H: [O]C(=O)CC(=O)NCC1CC1 + hydrogen atom, [H]; 111.6

CC(=O)Nc1cnc(-c2ccccc2)nc1:

- C-N: acetyl radical, C[C]=O + [NH]c1cnc(-c2ccccc2)nc1; 81.5
- C-C: methyl radical, [CH3] + O=[C]Nc1cnc(-c2ccccc2)nc1; 89.0
- N-H: CC(=O)[N]c1cnc(-c2ccccc2)nc1 + hydrogen atom, [H]; 95.5
- C-H: [CH2]C(=O)Nc1cnc(-c2ccccc2)nc1 + hydrogen atom, [H]; 97.9
- C-H: CC(=O)Nc1[c]nc(-c2ccccc2)nc1 + hydrogen atom, [H]; 104.5
- C-N: CC([NH])=O + [c]1cnc(-c2ccccc2)nc1; 110.4
- C-H: CC(=O)Nc1cnc(-c2c[c]ccc2)nc1 + hydrogen atom, [H]; 112.6
- C-H: CC(=O)Nc1cnc(-c2cc[c]cc2)nc1 + hydrogen atom, [H]; 112.7
- C-H: CC(=O)Nc1cnc(-c2[c]cccc2)nc1 + hydrogen atom, [H]; 113.7
- C-C: CC(=O)Nc1cn[c]nc1 + phenyl radical, [c]1ccccc1; 118.5

Cc1ncccc1NO:

- N-O: Cc1ncccc1[NH] + hydroxyl radical, [OH]; 49.8
- O-H: Cc1ncccc1N[O] + hydrogen atom, [H]; 72.2
- N-H: Cc1ncccc1[N]O + hydrogen atom, [H]; 74.3
- C-N: Cc1[c]cccn1 + [NH]O; 84.5
- C-H: [CH2]c1ncccc1NO + hydrogen atom, [H]; 90.6
- C-C: methyl radical, [CH3] + ONc1[c]nccc1; 99.4
- C-H: Cc1n[c]ccc1NO + hydrogen atom, [H]; 108.3
- C-H: Cc1nc[c]cc1NO + hydrogen atom, [H]; 113.2
- C-H: Cc1ncc[c]c1NO + hydrogen atom, [H]; 113.7

COc1coc(CCCc2cnsc2)c1:

- C-O: methyl radical, [CH3] + [O]c1coc(CCCc2cnsc2)c1; 59.1
- C-C: [CH2]c1cc(OC)co1 + [CH2]Cc1cnsc1; 76.0
- C-C: [CH2]Cc1cc(OC)co1 + [CH2]c1cnsc1; 80.6
- C-H: COc1coc([CH]CCc2cnsc2)c1 + hydrogen atom, [H]; 84.3
- C-H: COc1coc(CC[CH]c2cnsc2)c1 + hydrogen atom, [H]; 88.7
- C-H: [CH2]Oc1coc(CCCc2cnsc2)c1 + hydrogen atom, [H]; 98.5
- C-H: COc1coc(C[CH]Cc2cnsc2)c1 + hydrogen atom, [H]; 100.1
- C-O: methoxy radical, C[O] + [c]1coc(CCCc2cnsc2)c1; 105.1
- C-C: [CH2]CCc1cc(OC)co1 + [c]1cnsc1; 107.7
- C-H: COc1coc(CCCc2[c]nsc2)c1 + hydrogen atom, [H]; 110.1
- C-C: COc1c[c]oc1 + [CH2]CCc1cnsc1; 113.4
- C-H: COc1coc(CCCc2[c]snc2)c1 + hydrogen atom, [H]; 117.1
- C-H: COc1[c]oc(CCCc2cnsc2)c1 + hydrogen atom, [H]; 120.6
- C-H: COc1[c]c(CCCc2cnsc2)oc1 + hydrogen atom, [H]; 120.9

O=CCC(=O)c1cccc(-c2ccccc2)c1:

- C-C: [CH2]C=O + O=[C]c1cccc(-c2ccccc2)c1; 76.2
- C-C: formyl radical, [CH]=O + [CH2]C(=O)c1cccc(-c2ccccc2)c1; 77.0
- C-H: O=[C]CC(=O)c1cccc(-c2ccccc2)c1 + hydrogen atom, [H]; 90.2
- C-H: O=C[CH]C(=O)c1cccc(-c2ccccc2)c1 + hydrogen atom, [H]; 90.4
- C-C: O=[C]CC=O + [c]1cccc(-c2ccccc2)c1; 99.3
- C-H: O=CCC(=O)c1[c]c(-c2ccccc2)ccc1 + hydrogen atom, [H]; 111.9
- C-H: O=CCC(=O)c1cccc(-c2[c]cccc2)c1 + hydrogen atom, [H]; 112.4
- C-H: O=CCC(=O)c1cc[c]c(-c2ccccc2)c1 + hydrogen atom, [H]; 112.6
- C-H: O=CCC(=O)c1cccc(-c2c[c]ccc2)c1 + hydrogen atom, [H]; 112.7
- C-H: O=CCC(=O)c1c[c]cc(-c2ccccc2)c1 + hydrogen atom, [H]; 112.8
- C-H: O=CCC(=O)c1[c]ccc(-c2ccccc2)c1 + hydrogen atom, [H]; 113.0
- C-H: O=CCC(=O)c1cccc(-c2cc[c]cc2)c1 + hydrogen atom, [H]; 113.0
- C-C: O=CCC(=O)c1c[c]ccc1 + phenyl radical, [c]1ccccc1; 118.7

NC(=O)c1cccc(CO)c1N:

- C-O: [CH2]c1cccc(C(N)=O)c1N + hydroxyl radical, [OH]; 82.9
- C-H: NC(=O)c1cccc([CH]O)c1N + hydrogen atom, [H]; 85.6
- N-H: [NH]c1c(CO)cccc1C(N)=O + hydrogen atom, [H]; 94.0
- C-N: amino radical, [NH2] + Nc1c([C]=O)cccc1CO; 97.0
- C-C: NC(=O)c1ccc[c]c1N + [CH2]O; 101.9
- C-C: N[C]=O + Nc1[c]cccc1CO; 103.9
- O-H: NC(=O)c1cccc(C[O])c1N + hydrogen atom, [H]; 106.6
- C-N: NC(=O)c1[c]c(CO)ccc1 + amino radical, [NH2]; 108.3
- C-H: NC(=O)c1[c]ccc(CO)c1N + hydrogen atom, [H]; 109.8
- N-H: [NH]C(=O)c1cccc(CO)c1N + hydrogen atom, [H]; 109.9
- C-H: NC(=O)c1cc[c]c(CO)c1N + hydrogen atom, [H]; 112.3
- C-H: NC(=O)c1c[c]cc(CO)c1N + hydrogen atom, [H]; 114.0